## Calculated reaction energies (isolated molecules, 298.15 K, from a machine-learned potential, ±0.6 kcal/mol)

| reaction | reaction enthalpy (kcal/mol) | ΔG (kcal/mol) |
| --- | --- | --- |
| NC(=O)CC(Cl)Cc1cccs1 → NC(=O)C=CCc1cccs1 + hydrogen chloride, Cl | 15.3 | 3.7 |
| NC(=O)C(Br)CCc1cccs1 → NC(=O)C=CCc1cccs1 + hydrogen bromide, Br | 15.6 | 3.8 |
| 2-allylthiophene, C=CCc1cccs1 + acetamide, CC(N)=O → NC(=O)C=CCc1cccs1 + methane, C | -6.1 | -2.8 |
| NC(=O)C(O)CCc1cccs1 → NC(=O)C=CCc1cccs1 + water, O | 10.9 | -1.7 |
| NC(=O)C1CC=CCC1Cc1cccs1 → NC(=O)C=CCc1cccs1 + 1,3-butadiene, C=CC=C | 39.1 | 23.2 |
| NC(=O)C=CCc1cc([N+](=O)[O-])cs1 + water, O → NC(=O)C=CCc1cccs1 + nitric acid, O[N+](=O)[O-] | 28.9 | 27.4 |
| NC(=O)C=CCc1ccc(Cl)s1 + hydrogen chloride, Cl → NC(=O)C=CCc1cccs1 + chlorine, ClCl | 25.3 | 24.6 |
| NC(=O)C(Cl)CCc1cccs1 → NC(=O)C=CCc1cccs1 + hydrogen chloride, Cl | 13.5 | 1.9 |
| NC(=O)CC1CC=CCC1C(=O)O → NC(=O)CC=CC(=O)O + 1,3-butadiene, C=CC=C | 39.4 | 24.0 |
| ammonia, N + O=C(O)C=CCC(=O)O → NC(=O)CC=CC(=O)O + water, O | -3.0 | -2.2 |
| NC(=O)CCC(Br)C(=O)O → NC(=O)CC=CC(=O)O + hydrogen bromide, Br | 12.5 | 2.5 |
| COC(=O)C=CCC(N)=O + water, O → NC(=O)CC=CC(=O)O + methanol, CO | 5.3 | 4.0 |
| CNC(=O)C=CCC(N)=O + water, O → NC(=O)CC=CC(=O)O + methylamine, CN | 8.1 | 7.5 |
| NC(=O)CCC(Cl)C(=O)O → NC(=O)CC=CC(=O)O + hydrogen chloride, Cl | 9.9 | 0.2 |
| NC(=O)CC(Br)CC(=O)O → NC(=O)CC=CC(=O)O + hydrogen bromide, Br | 15.5 | 4.7 |
| NC(=O)CC(O)CC(=O)O → NC(=O)CC=CC(=O)O + water, O | 12.5 | 1.3 |
| NC(=O)CCC(Br)C(F)(F)F → NC(=O)CC=CC(F)(F)F + hydrogen bromide, Br | 17.1 | 5.6 |
| NC(=O)CC(O)CC(F)(F)F → NC(=O)CC=CC(F)(F)F + water, O | 16.3 | 4.1 |
| NC(=O)CCCC(F)(F)F → NC(=O)CC=CC(F)(F)F + hydrogen, [H][H] | 33.0 | 23.5 |
| NC(=O)CC(Br)CC(F)(F)F → NC(=O)CC=CC(F)(F)F + hydrogen bromide, Br | 18.1 | 6.7 |
| C=CCC(N)=O + CC(F)(F)F → NC(=O)CC=CC(F)(F)F + methane, C | -0.6 | 0.7 |
| NC(=O)CC(Br)C(Br)C(F)(F)F → NC(=O)CC=CC(F)(F)F + bromine, BrBr | 24.4 | 12.1 |
| ammonia, N + O=C(O)CC=CC(F)(F)F → NC(=O)CC=CC(F)(F)F + water, O | -1.1 | -1.4 |
| NC(=O)CC(Cl)CC(F)(F)F → NC(=O)CC=CC(F)(F)F + hydrogen chloride, Cl | 16.3 | 4.6 |
| NC(=O)CCC(Br)C1CC1 → NC(=O)CC=CC1CC1 + hydrogen bromide, Br | 19.4 | 8.4 |
| NC(=O)CCC(Cl)C1CC1 → NC(=O)CC=CC1CC1 + hydrogen chloride, Cl | 17.2 | 6.3 |
| NC(=O)CC(Cl)CC1CC1 → NC(=O)CC=CC1CC1 + hydrogen chloride, Cl | 15.1 | 3.6 |
| NC(=O)CC(Br)CC1CC1 → NC(=O)CC=CC1CC1 + hydrogen bromide, Br | 17.0 | 5.9 |
| NC(=O)CC(O)CC1CC1 → NC(=O)CC=CC1CC1 + water, O | 12.4 | 0.8 |
| C=CCC(N)=O + methylcyclopropane, CC1CC1 → NC(=O)CC=CC1CC1 + methane, C | -6.8 | -4.6 |
| NC(=O)CC(Br)C(Br)C1CC1 → NC(=O)CC=CC1CC1 + bromine, BrBr | 29.1 | 17.3 |
| NC(=O)C(Cl)C=CC1CC1 + hydrogen chloride, Cl → NC(=O)CC=CC1CC1 + chlorine, ClCl | 27.4 | 26.9 |
| NC(=O)CC(Br)C(Br)C=O → NC(=O)CC=CC=O + bromine, BrBr | 23.7 | 11.0 |
| formaldehyde, C=O + CC=CCC(N)=O → NC(=O)CC=CC=O + methane, C | -11.9 | -10.9 |
| CN=CC=CCC(N)=O + water, O → NC(=O)CC=CC=O + methylamine, CN | 5.5 | 4.1 |
| NC(=O)CC=CC(=O)O + water, O → NC(=O)CC=CC=O + hydrogen peroxide, OO | 88.5 | 85.6 |
| NC(=O)CCC(Br)C=O → NC(=O)CC=CC=O + hydrogen bromide, Br | 14.2 | 3.0 |
| NC(=O)CC=CC=NO + water, O → NC(=O)CC=CC=O + hydroxylamine, NO | 13.4 | 11.7 |
| NC(=O)CC=CCO → NC(=O)CC=CC=O + hydrogen, [H][H] | 15.5 | 5.2 |
| NC(=O)C(Cl)C=CC=O + hydrogen chloride, Cl → NC(=O)CC=CC=O + chlorine, ClCl | 27.4 | 26.1 |
| NC(=O)CCC(Cl)CO → NC(=O)CC=CCO + hydrogen chloride, Cl | 17.3 | 7.5 |
| NC(=O)CCC(Br)CO → NC(=O)CC=CCO + hydrogen bromide, Br | 21.4 | 10.4 |
| NC(=O)CC(Br)CCO → NC(=O)CC=CCO + hydrogen bromide, Br | 17.0 | 6.8 |
| acetamide, CC(N)=O + CC=CCO → NC(=O)CC=CCO + methane, C | -3.4 | 1.1 |
| NC(=O)CC(O)CCO → NC(=O)CC=CCO + water, O | 15.0 | 3.9 |
| NC(=O)C(Cl)C=CCO + hydrogen chloride, Cl → NC(=O)CC=CCO + chlorine, ClCl | 26.4 | 27.0 |
| NC(=O)CC=CC=O + hydrogen, [H][H] → NC(=O)CC=CCO | -15.5 | -5.2 |
| ammonia, N + O=C(O)CC=CCO → NC(=O)CC=CCO + water, O | -2.2 | -1.1 |
| vinyl chloride, C=CCl + CCC(N)=O → NC(=O)CC=CCl + methane, C | -5.2 | -2.3 |
| acetamide, CC(N)=O + CC=CCl → NC(=O)CC=CCl + methane, C | -2.2 | 1.4 |
| NC(=O)CC(Br)CCl → NC(=O)CC=CCl + hydrogen bromide, Br | 17.4 | 6.8 |
| NC(=O)C(Cl)C=CCl + hydrogen chloride, Cl → NC(=O)CC=CCl + chlorine, ClCl | 26.1 | 25.4 |
| NC(=O)CCC(Cl)Br → NC(=O)CC=CCl + hydrogen bromide, Br | 15.5 | 4.9 |
| NC(=O)CCC(O)Cl → NC(=O)CC=CCl + water, O | 17.4 | 5.5 |
| NC(=O)CC(Cl)CCl → NC(=O)CC=CCl + hydrogen chloride, Cl | 15.4 | 4.8 |
| NC(=O)CC1CC=CCC1Cl → NC(=O)CC=CCl + 1,3-butadiene, C=CC=C | 43.1 | 28.3 |
| NC(=O)CC(Cl)CO → NC(=O)CC=CO + hydrogen chloride, Cl | 10.8 | -0.4 |
| NC(=O)CCCO → NC(=O)CC=CO + hydrogen, [H][H] | 22.9 | 14.3 |
| NC(=O)CCC(O)O → NC(=O)CC=CO + water, O | 14.9 | 3.6 |
| NC(=O)CCC(O)Cl → NC(=O)CC=CO + hydrogen chloride, Cl | 15.3 | 4.4 |
| NC(=O)CC1CC=CCC1O → NC(=O)CC=CO + 1,3-butadiene, C=CC=C | 37.1 | 22.2 |
| NC(=O)C(Cl)C=CO + hydrogen chloride, Cl → NC(=O)CC=CO + chlorine, ClCl | 28.3 | 27.3 |
| CCC=CO + formamide, NC=O → NC(=O)CC=CO + methane, C | -13.1 | -10.1 |
| NC(=O)CC(O)CO → NC(=O)CC=CO + water, O | 8.0 | -3.2 |
| CCC=CN + fluoroform, FC(F)F → NC=CCC(F)(F)F + methane, C | -11.3 | -9.3 |
| NC=CC(Cl)C(F)(F)F + hydrogen chloride, Cl → NC=CCC(F)(F)F + chlorine, ClCl | 25.3 | 24.9 |
| NC(Br)CCC(F)(F)F → NC=CCC(F)(F)F + hydrogen bromide, Br | 16.7 | 6.1 |
| NC(Br)C(Br)CC(F)(F)F → NC=CCC(F)(F)F + bromine, BrBr | 24.3 | 12.6 |
| NCC(O)CC(F)(F)F → NC=CCC(F)(F)F + water, O | 6.3 | -5.2 |
| NC(O)CCC(F)(F)F → NC=CCC(F)(F)F + water, O | 11.3 | 0.2 |
| NC(Cl)CCC(F)(F)F → NC=CCC(F)(F)F + hydrogen chloride, Cl | 15.1 | 4.4 |
| NCC(Br)CC1CC1 → NC=CCC1CC1 + hydrogen bromide, Br | 14.4 | 3.6 |
| NC(Cl)CCC1CC1 → NC=CCC1CC1 + hydrogen chloride, Cl | 16.5 | 5.9 |
| NCC(Cl)CC1CC1 → NC=CCC1CC1 + hydrogen chloride, Cl | 12.6 | 2.3 |
| NC(O)CCC1CC1 → NC=CCC1CC1 + water, O | 11.5 | 0.4 |
| NC1CC=CCC1CC1CC1 → NC=CCC1CC1 + 1,3-butadiene, C=CC=C | 36.4 | 21.6 |
| CC(C)CC=CN → NC=CCC1CC1 + hydrogen, [H][H] | 38.1 | 30.5 |
| C=CN + ethylcyclopropane, CCC1CC1 → NC=CCC1CC1 + methane, C | -3.8 | -1.5 |
| NC(O)CCS → NC=CCS + water, O | 10.9 | -0.2 |
| NCC(O)CS → NC=CCS + water, O | 7.3 | -4.7 |
| NC(Br)CCS → NC=CCS + hydrogen bromide, Br | 17.7 | 6.7 |
| NC(Cl)CCS → NC=CCS + hydrogen chloride, Cl | 15.1 | 4.5 |
| NCC(Br)CS → NC=CCS + hydrogen bromide, Br | 13.5 | 2.6 |
| NCC(Cl)CS → NC=CCS + hydrogen chloride, Cl | 11.4 | 0.6 |
| NC1CC=CCC1CS → NC=CCS + 1,3-butadiene, C=CC=C | 35.8 | 20.9 |
| NC(Cl)CC[N+](=O)[O-] → NC=CC[N+](=O)[O-] + hydrogen chloride, Cl | 13.2 | 2.5 |
| NC=CC(Cl)[N+](=O)[O-] + hydrogen chloride, Cl → NC=CC[N+](=O)[O-] + chlorine, ClCl | 24.4 | 23.9 |
| NC(Br)CC[N+](=O)[O-] → NC=CC[N+](=O)[O-] + hydrogen bromide, Br | 15.1 | 4.4 |
| NCC(Br)C[N+](=O)[O-] → NC=CC[N+](=O)[O-] + hydrogen bromide, Br | 9.6 | -0.9 |
| NC1CC=CCC1C[N+](=O)[O-] → NC=CC[N+](=O)[O-] + 1,3-butadiene, C=CC=C | 35.3 | 20.3 |
| NC(Br)C(Br)C[N+](=O)[O-] → NC=CC[N+](=O)[O-] + bromine, BrBr | 24.2 | 12.7 |
| NCCC[N+](=O)[O-] → NC=CC[N+](=O)[O-] + hydrogen, [H][H] | 22.6 | 14.0 |
| NC=CCN + 2 water, O → NC=CC[N+](=O)[O-] + 3 hydrogen, [H][H] | 101.5 | 98.2 |